**Heats of reaction, computed (isolated molecules, 298.15 K, ±0.02 to 0.06 eV)**

reaction	type	reaction enthalpy (eV)	Gibbs energy of reaction (eV)
COC1CNC(N)SC(OC)C1 + chlorine, ClCl ⇌ COC1CC(OCCl)CNC(N)S1 + hydrogen chloride, Cl	chlorination of a saturated carbon	-1.392	-1.343
COC1CNC(N)SC(OC)C1 + hydrogen peroxide, OO ⇌ COC1CNC(N)S(=O)C(OC)C1 + water, O	oxidation of the sulfur atom with hydrogen peroxide	-2.114	-2.057
COC1CNCC1Cl + chlorine, ClCl ⇌ COC1CNC(Cl)C1Cl + hydrogen chloride, Cl	chlorination of a saturated carbon	-1.404	-1.384
COC1CNCC1Cl + chlorine, ClCl ⇌ COC1(Cl)CNCC1Cl + hydrogen chloride, Cl	chlorination of a saturated carbon	-1.391	-1.349
COC1CNCN1 + chlorine, ClCl ⇌ COC1NCNC1Cl + hydrogen chloride, Cl	chlorination of a saturated carbon	-1.436	-1.440
COC1CNCN1 + chlorine, ClCl ⇌ COC1CNC(Cl)N1 + hydrogen chloride, Cl	chlorination of a saturated carbon	-1.538	-1.537
COC1CNCNC1 + chlorine, ClCl ⇌ COC1CNC(Cl)NC1 + hydrogen chloride, Cl	chlorination of a saturated carbon	-1.546	-1.538
COC1CNCNC1 + chlorine, ClCl ⇌ ClCOC1CNCNC1 + hydrogen chloride, Cl	chlorination of a saturated carbon	-1.426	-1.370
COC1CNNC1 + chlorine, ClCl ⇌ ClCOC1CNNC1 + hydrogen chloride, Cl	chlorination of a saturated carbon	-1.499	-1.486
COC1CNNC1 + chlorine, ClCl ⇌ COC1CNNC1Cl + hydrogen chloride, Cl	chlorination of a saturated carbon	-1.540	-1.515
COC1COC(OCNc2cc(Cl)cc3c2OC(S(C)(=O)=O)N3)O1 + nitric acid, O[N+](=O)[O-] ⇌ COC1COC(OCNc2cc(Cl)c([N+](=O)[O-])c3c2OC(S(C)(=O)=O)N3)O1 + water, O	nitration of the aromatic ring with nitric acid	-0.930	-0.900
COC1COC(OCNc2cc(Cl)cc3c2OC(S(C)(=O)=O)N3)O1 + chlorine, ClCl ⇌ COC1COC(OCNc2c(Cl)c(Cl)cc3c2OC(S(C)(=O)=O)N3)O1 + hydrogen chloride, Cl	chlorination of the aromatic ring	-1.041	-1.022